Electron affinities of radicals, calculated (isolated molecules, 298.15 K, ±2 kJ/mol):

radical	anion	electron affinity (kJ/mol)
[NH]Nc1nnc2c(n1)NCC2S	[NH-]Nc1nnc2c(n1)NCC2S	117.7
N[N]c1nnc2c(n1)NCC2S	N[N-]c1nnc2c(n1)NCC2S	178.7
NNc1nnc2c(n1)[N]CC2S	NNc1nnc2c(n1)[N-]CC2S	294.0
NNc1nnc2c(n1)NCC2[S]	NNc1nnc2c(n1)NCC2[S-]	258.6